# Proton affinities (computed, gas phase, 298.15 K, ±2 kJ/mol)

## Nc1c[nH]c2cc(CO)ccc12

ion formed: atom; proton affinity (kJ/mol)
[NH3+]c1c[nH]c2cc(CO)ccc12: N; 913.1

## CP(C)C(Cl)CCc1ccc(C(F)(F)F)cc1

C[PH+](C)C(Cl)CCc1ccc(C(F)(F)F)cc1: P; 939.3

## C#CN1CCC(NC(C)=O)CC1=O

C#CN1CCC(NC(C)=O)CC1=[OH+]: O; 916.2
C#CN1CCC(NC(C)=[OH+])CC1=O: O; 895.8

## C=CC1CCN(Cc2ccccc2)CC1

C=CC1CC[NH+](Cc2ccccc2)CC1: N; 981.3

## COC(=O)c1cccc(OCC#N)c1

COC(=[OH+])c1cccc(OCC#N)c1: O; 847.6
C[OH+]C(=O)c1cccc(OCC#N)c1: O; 783.9
COC(=O)c1cccc(OCC#[NH+])c1: N; 782.9
COC(=O)c1cccc([OH+]CC#N)c1: O; 730.2

## C1OC2COC2CS1

C1OC2COC2C[SH+]1: S; 834.9
C1OC2C[OH+]C2CS1: O; 831.3
C1[OH+]C2COC2CS1: O; 796.2

## O=COC(=O)CC(=O)O

O=COC(=[OH+])CC(=O)O: O; 812.0
O=COC(=O)CC(O)=[OH+]: O; 810.5
O=C(O)CC(=O)OC=[OH+]: O; 783.7